# Calculated bond dissociation enthalpies (gas phase, 298.15 K, from a machine-learned potential, ±0.02 eV)

## CC(O)C(O)O

bond	radicals formed	bond dissociation enthalpy (eV)
C-C	[CH3] + O[CH]C(O)O	3.838
C-C	C[CH]O + O[CH]O	3.932
C-H	C[C](O)C(O)O + [H]	4.121
C-H	CC(O)[C](O)O + [H]	4.221
C-O	C[CH]C(O)O + [OH]	4.291
C-O	CC(O)[CH]O + [OH]	4.433
C-H	[CH2]C(O)C(O)O + [H]	4.474
O-H	CC(O)C([O])O + [H]	4.597
O-H	CC([O])C(O)O + [H]	4.710

## CC(O)C(O)S(C)(=O)=O

bond	radicals formed	bond dissociation enthalpy (eV)
C-S	CC(O)C(O)[S](=O)=O + [CH3]	3.093
C-S	CC(O)[CH]O + C[S](=O)=O	3.126
C-C	C[CH]O + CS(=O)(=O)[CH]O	3.724
C-C	[CH3] + CS(=O)(=O)C(O)[CH]O	3.828
C-H	C[C](O)C(O)S(C)(=O)=O + [H]	4.126
C-H	CC(O)[C](O)S(C)(=O)=O + [H]	4.159
C-O	C[CH]C(O)S(C)(=O)=O + [OH]	4.216
C-O	CC(O)[CH]S(C)(=O)=O + [OH]	4.297
C-H	[CH2]C(O)C(O)S(C)(=O)=O + [H]	4.521
C-H	[CH2]S(=O)(=O)C(O)C(C)O + [H]	4.542
O-H	CC(O)C([O])S(C)(=O)=O + [H]	4.760
O-H	CC([O])C(O)S(C)(=O)=O + [H]	4.788

## CC(O)C(O)[N+](=O)[O-]

bond	radicals formed	bond dissociation enthalpy (eV)
C-N	CC(O)[CH]O + O=[N+][O-]	2.697
C-C	C[CH]O + O=[N+]([O-])[CH]O	3.372
C-H	CC(O)[C](O)[N+](=O)[O-] + [H]	3.784
C-C	[CH3] + O=[N+]([O-])C(O)[CH]O	3.785
C-H	C[C](O)C(O)[N+](=O)[O-] + [H]	4.127
C-O	C[CH]C(O)[N+](=O)[O-] + [OH]	4.192
C-O	CC(O)[CH][N+](=O)[O-] + [OH]	4.226
C-H	[CH2]C(O)C(O)[N+](=O)[O-] + [H]	4.467
O-H	CC([O])C(O)[N+](=O)[O-] + [H]	4.697
O-H	CC(O)C([O])[N+](=O)[O-] + [H]	4.710

## CCC(O)C(O)COC

bond	radicals formed	bond dissociation enthalpy (eV)
C-O	CCC(O)C(O)C[O] + [CH3]	3.627
C-C	CCC(O)[CH]O + [CH2]OC	3.663
C-C	CC[CH]O + COC[CH]O	3.703
C-C	[CH2]C + COCC(O)[CH]O	3.733
C-O	[CH2]C(O)C(O)CC + C[O]	3.805
C-C	[CH3] + [CH2]C(O)C(O)COC	3.911
C-H	CC[C](O)C(O)COC + [H]	4.076
C-H	CCC(O)[C](O)COC + [H]	4.146
C-H	CCC(O)C(O)[CH]OC + [H]	4.167
C-H	[CH2]OCC(O)C(O)CC + [H]	4.197
C-O	CC[CH]C(O)COC + [OH]	4.256
C-O	CCC(O)[CH]COC + [OH]	4.256
C-H	C[CH]C(O)C(O)COC + [H]	4.328
C-H	[CH2]CC(O)C(O)COC + [H]	4.399
O-H	CCC([O])C(O)COC + [H]	4.653
O-H	CCC(O)C([O])COC + [H]	4.680